Computed acidities of CC(=O)c1ncc(N(C)C)cn1 (gas phase, 298.15 K, machine-learned potential, ±2 kJ/mol)

ion formed: atom; deprotonation enthalpy (kJ/mol)
[CH2-]C(=O)c1ncc(N(C)C)cn1: C; 1538.7